## Bonds broken and formed, computed (gas phase, 298.15 K, bond dissociation enthalpies in kJ/mol, machine-learned potential, ±1.9 kJ/mol)

CNc1ccsc1 + S -> CNS + c1ccsc1: ΔH 54 kJ/mol
  broken: N-C in CNc1ccsc1 425, S-H in S 380
  formed: N-S in CNS 268, C-H in c1ccsc1 483